Geometry and vibrations, calculated (gas phase, Å, at the energy minimum)

**C#C/C=C/C=C\C=C/CO, C9H10O**

Vibrational wavenumbers, cm⁻¹: 30, 48, 74, 124, 142, 176, 233, 257, 321, 335, 364, 460, 492, 547, 569, 615, 656, 689, 760, 816, 865, 940, 959, 982, 998, 1013, 1028, 1059, 1094, 1169, 1214, 1252, 1276, 1295, 1331, 1357, 1397, 1423, 1479, 1518, 1605, 1657, 1682, 2152, 3052, 3099, 3156, 3160, 3162, 3179, 3189, 3196, 3462, 3835
Zero-point energy: 101.4 kcal/mol
Entropy at 298.15 K (vibrations below 60 cm^-1 counted as 60): 438.0 J/(mol K)
Rotational constants (GHz): 5.483, 0.366, 0.351

20
C#C/C=C/C=C\C=C/CO
H 0.4879 -2.4072 3.5395
H 1.3947 -1.0245 2.9408
C -0.6287 1.2598 -1.2543
H 0.5312 2.3175 0.2143
C 0.4233 0.3131 0.8016
H -0.5877 -1.2814 -0.2633
H -0.1006 -3.0720 1.1796
C -0.8443 2.3386 -2.0348
H -0.4311 3.2983 -1.7478
H 2.7006 -2.6716 1.8413
C -2.2258 2.2831 -4.2708
H 1.0167 0.5422 1.6761
C -0.0008 -1.0613 0.6190
C 1.0776 -2.0400 2.7008
C -1.5943 2.2945 -3.2405
O 2.2004 -2.9129 2.6237
C 0.2687 -2.0886 1.4453
H -2.7816 2.2641 -5.1748
C 0.1438 1.3369 -0.0367
H -1.0499 0.3113 -1.5588

**C#C/C=C/C=C\C=C\CO, C9H10O**

Vibrational wavenumbers, cm⁻¹: 42, 68, 96, 118, 151, 163, 204, 265, 313, 331, 377, 450, 459, 524, 549, 614, 652, 663, 775, 852, 868, 948, 956, 990, 1015, 1024, 1033, 1068, 1120, 1174, 1208, 1250, 1284, 1299, 1317, 1348, 1368, 1419, 1452, 1512, 1613, 1660, 1692, 2152, 3023, 3094, 3151, 3152, 3161, 3163, 3172, 3192, 3464, 3835
Zero-point energy: 101.3 kcal/mol
Entropy at 298.15 K (vibrations below 60 cm^-1 counted as 60): 439.1 J/(mol K)
Rotational constants (GHz): 3.118, 0.390, 0.354

20
C#C/C=C/C=C\C=C\CO
C -2.1377 2.2831 -1.6327
H 2.0138 -2.6468 2.0713
H -3.1156 2.0900 -2.0714
C 0.0735 -0.8921 1.5255
H -1.2504 3.9014 -1.0299
C 1.1375 -1.3476 0.6627
H -0.2965 0.4706 -0.8550
H 1.2037 -0.9599 -0.3450
H -1.3778 1.9334 -2.3373
C -0.8812 0.0066 1.1989
C -1.0154 0.6866 -0.0729
C 2.0599 -2.2450 1.0661
O -2.0766 3.6957 -1.4722
H -2.7203 1.8089 0.4383
C 3.1146 -2.7067 0.2342
H 0.0517 -1.3196 2.5211
H -1.6231 0.2548 1.9488
C 4.0201 -3.1142 -0.4548
C -1.9939 1.5679 -0.3310
H 4.8136 -3.4668 -1.0649

**N#C[C@](O)([SiH3])COc1ccccc1, C9H11NO2Si**

Vibrational wavenumbers, cm⁻¹: 31, 42, 77, 112, 130, 136, 176, 196, 234, 247, 298, 380, 418, 434, 459, 476, 512, 558, 582, 621, 630, 656, 701, 744, 764, 830, 844, 900, 916, 943, 956, 958, 977, 981, 1000, 1015, 1046, 1088, 1108, 1144, 1147, 1172, 1196, 1274, 1293, 1329, 1359, 1360, 1414, 1492, 1505, 1535, 1640, 1653, 2268, 2273, 2280, 2304, 3019, 3076, 3187, 3194, 3206, 3213, 3219, 3774
Zero-point energy: 112.5 kcal/mol
Entropy at 298.15 K (vibrations below 60 cm^-1 counted as 60): 481.1 J/(mol K)
Rotational constants (GHz): 1.619, 0.332, 0.306

24
N#C[C@](O)([SiH3])COc1ccccc1
H 1.9617 0.6785 -0.0193
H 2.8377 0.2149 -4.1821
H -0.0084 1.1970 1.0949
N -3.4818 1.3258 1.2575
H 0.5454 -0.6554 -4.5653
H 0.0699 -0.7244 4.1398
C 1.6430 0.3794 -1.0059
C 0.8585 -0.3684 -3.5716
H -1.8180 -1.7883 0.8859
O -0.5824 -0.2648 -0.2574
Si -1.0809 0.1174 3.7731
H 3.5226 0.8756 -1.8988
C 0.3635 -0.1130 -1.2347
H -1.0360 -0.8573 -2.6667
H -0.7490 1.5441 3.9327
C -1.4424 -0.1978 1.9222
C 2.1463 0.1212 -3.3580
C 2.5285 0.4915 -2.0783
H 0.6223 -0.4471 1.4117
C -0.2363 0.1284 1.0554
C -0.0320 -0.4869 -2.5178
O -1.7670 -1.5752 1.8246
C -2.5839 0.6435 1.5182
H -2.2812 -0.2385 4.5398